Geometry, calculated (gas phase, Å, at the energy minimum)

21
C8H10BrNS
H 0.3442 -2.0170 2.2995
C -0.3579 -0.5128 -0.6676
C -0.9293 0.6536 -0.1654
H -0.6722 -0.7045 4.0423
C 0.1009 -1.4659 0.2434
C -1.0499 0.8647 1.2034
Br 0.9477 2.4935 -3.0053
C -0.0176 -1.2661 1.6089
S 1.5052 -0.5889 -2.7325
H 1.6665 1.1248 -1.0676
C 1.9057 1.0242 -2.1215
H -1.4922 1.7814 1.5717
C -0.5989 -0.0956 2.1077
H -0.8112 0.0034 -2.6980
H -1.3910 0.7678 3.7645
C -0.2110 -0.7172 -2.1436
H -1.2813 1.4119 -0.8534
H -0.5170 -1.7187 -2.4448
H 0.5637 -2.3733 -0.1230
N -0.6640 0.1319 3.4831
H 2.9595 1.2029 -2.3017
SMILES: Nc1ccc(CSCBr)cc1

31
C12H17NS
S 0.4642 -2.1237 1.1701
C -0.9047 -1.4685 0.1890
H 2.0343 -0.9559 -0.2439
H 0.5745 3.4853 -0.3273
C 1.3392 0.5159 1.1470
H 1.2925 1.1991 -0.8839
H 0.5721 2.4611 3.8289
H -2.8405 -1.5560 -1.7263
C 0.7314 2.1859 2.7939
C 0.7327 2.7633 0.4637
C 1.1263 0.8977 2.4728
C 0.5279 3.1381 1.7899
C -1.9072 -1.2957 -2.2274
H -1.0916 -0.4361 0.4911
H 0.3911 -3.3871 -2.1293
H 0.2970 5.1214 1.4297
H 2.5980 -1.2076 1.4025
H -0.7701 -2.0785 -3.9259
H 0.1510 -0.9672 -1.6175
C 1.7452 -0.8859 0.8044
H -1.1697 -3.7036 -1.3530
H 1.2633 0.1692 3.2616
C -1.4194 -2.4473 -3.1335
C -0.5989 -2.9812 -1.9380
H -2.0007 -0.3016 -2.6590
H -2.1701 -3.1029 -3.5681
N 0.0644 4.4171 2.1099
C -0.6981 -1.5778 -1.3027
H -1.7690 -2.0648 0.4879
C 1.1344 1.4681 0.1534
H 0.3008 4.7193 3.0400
SMILES: Nc1ccc(CSCC2CCC2)cc1

25
C9H13NOS
H 0.2912 1.2173 -2.3421
H -2.0381 1.0828 0.6190
S -2.3198 -0.2657 -1.3658
C 0.7385 1.0660 -1.3681
C 0.5185 0.7416 0.9889
C -1.5758 1.0616 -0.3670
C 2.1155 0.9664 -1.2581
N 4.0997 0.5945 0.0880
H 4.4776 0.8209 0.9925
H -4.0344 -1.2029 0.2351
C 1.9001 0.6392 1.1108
H 2.7361 1.0481 -2.1414
H 2.3458 0.4640 2.0814
H -2.0379 -2.8124 1.3406
H -0.0972 0.6533 1.8754
H -1.8713 1.9731 -0.8869
H -1.9943 -2.5664 -1.1064
C -1.7238 -1.7206 -0.4750
H 4.6212 1.0422 -0.6470
H -0.6369 -1.6739 -0.3988
C -2.3587 -1.8707 0.8962
C -0.0847 0.9607 -0.2458
H -2.0197 -1.0631 1.5538
C 2.7163 0.7544 -0.0128
O -3.7680 -1.9104 0.8337
SMILES: Nc1ccc(CSCCO)cc1

21
C8H10ClNS
C 1.3502 -0.3505 -1.7912
H 1.0662 1.4249 2.5105
H -2.4310 2.2528 2.3863
H 2.2698 0.1957 -1.9992
S 1.9130 -2.0529 -1.4817
C -0.8396 1.3362 1.5209
H -1.0156 2.3890 3.2478
H 0.7448 -0.3541 -2.6962
C 0.5965 0.2508 -0.6456
H -0.1717 -2.2544 -0.3268
N -1.5542 1.8175 2.6187
C -1.4953 0.9696 0.3467
Cl -0.7786 -2.9037 -2.4965
H 0.5473 -3.8249 -0.7786
H 2.3151 0.4666 0.6219
C -0.7817 0.4339 -0.7197
H -1.3076 0.1512 -1.6230
H -2.5670 1.0988 0.2691
C 0.5442 1.1492 1.6029
C 1.2457 0.6130 0.5358
C 0.3494 -2.8087 -1.1021
SMILES: Nc1ccc(CSCCl)cc1

31
C14H14FNS
C -3.2836 -0.7942 -1.0579
H 0.1907 -0.8283 3.1185
C -1.7534 0.8247 -1.9526
C 3.8982 0.3308 1.6265
C 1.4874 0.0881 1.6663
C -2.2147 -1.5654 -0.6307
C 2.7636 -0.3923 1.9667
C 3.7394 1.5423 0.9747
C 1.3689 1.3109 1.0109
H -5.0026 0.7212 -2.2492
H -3.9474 1.8478 -2.8622
C 0.2602 -0.6972 2.0384
H 0.2670 -2.9761 -0.8818
H -4.2973 -1.1228 -0.8673
C -3.0661 0.4144 -1.7269
C 2.4955 2.0507 0.6584
H 2.8663 -1.3508 2.4573
H 2.4163 3.0003 0.1505
H 4.8906 -0.0285 1.8549
H -2.4018 -2.4896 -0.0993
C 0.2639 -1.9986 -0.3979
C -0.6876 0.0420 -1.5206
H 0.3250 0.3791 -1.7033
H 1.2053 -1.5047 -0.6397
S 0.2392 -2.3816 1.3746
H 0.3854 1.6898 0.7662
H -1.5653 1.7616 -2.4615
H -0.6381 -0.1769 1.7058
C -0.8973 -1.1634 -0.8573
N -4.1433 1.2226 -2.0982
F 4.8354 2.2439 0.6369
SMILES: Nc1ccc(CSCc2ccc(F)cc2)cc1

18
C5H8O4S
C 1.2108 -0.5527 -0.7735
C -0.1270 -0.0927 -1.3478
C -0.7252 1.9795 0.9716
H -1.7471 0.3950 1.9909
H 1.9441 -0.5814 -1.5803
H 0.7390 -3.6938 -0.5854
O -1.7894 2.7404 1.2800
O 0.8299 -2.8638 -1.0699
S -1.5378 -0.3134 -0.2362
O 0.2818 2.4273 0.4821
C -0.9544 0.5262 1.2595
H 1.5598 0.1434 -0.0168
H -0.3963 -0.6878 -2.2194
H -1.5688 3.6416 1.0118
C 1.1142 -1.9169 -0.1531
H -0.0381 0.0639 1.6183
O 1.2550 -2.1647 1.0162
H -0.0505 0.9499 -1.6482
SMILES: O=C(O)CCSCC(=O)O